Computed tautomeric equilibria (isolated molecules, 298.15 K, from a machine-learned potential, ±0.6 kcal/mol)

tautomer A: tautomer B; ΔH (A to B) (kcal/mol); ΔG (A to B) (kcal/mol)
- COc1c[nH]c2cc(C(N)=O)ccc12: COC1=C2C=CC(C(N)=O)C=C2N=C1; 30.5; 30.5
- COc1c[nH]c2cc(C(N)=O)ccc12: COC1=c2ccc(=C(N)O)cc2N=C1; 36.3; 36.4
- COc1c[nH]c2cc(C(N)=O)ccc12: COC1=C2C=CC(C(=N)O)C=C2N=C1; 42.7; 43.1
- COc1c[nH]c2cc(C(N)=O)ccc12: COc1c[nH]c2cc(C(=N)O)ccc12; 11.4; 11.7